Distorted molecules: calculated forces (kJ/mol/Å, ±0.9) and positions (Å); atoms in the order of the SMILES, hydrogens last

# C#C/C=C/C(=O)OCc1ccc(C(F)(F)F)cc1

Energy above the relaxed shape: 46.0 kJ/mol

atom Fx Fy Fz x y z
C1 36.2 -137.7 -61.0 -3.597 4.826 2.470
C2 15.5 21.5 41.0 -3.292 3.713 2.081
C3 -67.5 58.9 129.7 -2.887 2.363 1.774
C4 7.5 98.4 -108.1 -2.511 1.991 0.562
C5 21.2 -282.1 363.0 -2.170 0.621 0.272
O6 -19.9 157.7 -149.8 -2.188 -0.289 1.133
O7 35.2 45.5 -242.8 -1.768 0.423 -0.934
C8 144.2 74.7 79.7 -1.394 -0.900 -1.347
C9 67.8 25.3 18.5 0.057 -1.155 -1.048
C10 -13.6 16.4 -17.3 1.050 -0.731 -1.939
C11 -60.1 111.6 -274.2 2.402 -0.897 -1.618
C12 264.1 -35.4 74.1 2.742 -1.506 -0.474
C13 59.2 -21.0 -35.0 4.210 -1.735 -0.180
F14 -37.9 79.5 55.4 4.646 -2.916 -0.720
F15 -43.2 -30.3 4.6 5.004 -0.778 -0.704
F16 -17.7 -25.6 -31.0 4.479 -1.759 1.132
C17 -91.7 -86.6 218.7 1.816 -1.922 0.413
C18 -123.0 -5.4 -46.7 0.480 -1.727 0.165
H19 -17.3 54.0 18.5 -3.858 5.808 2.725
H20 1.7 30.3 -51.0 -2.932 1.632 2.596
H21 -14.0 -22.6 23.5 -2.421 2.714 -0.250
H22 -105.6 -125.6 90.6 -2.010 -1.578 -0.861
H23 -30.2 16.9 -137.5 -1.555 -0.943 -2.381
H24 2.6 -24.1 42.3 0.788 -0.244 -2.886
H25 -36.6 -18.4 50.8 3.159 -0.559 -2.340
H26 -4.1 17.6 -50.3 2.111 -2.376 1.367
H27 27.0 6.5 -5.4 -0.287 -2.027 0.877

Bond to hydrogen, length, relaxed length, force on H away from its neighbour:
C1–H19 1.048 1.061 59.4
C3–H20 1.101 1.082 -58.3
C4–H21 1.091 1.079 -33.6
C8–H22 1.037 1.087 187.3
C8–H23 1.047 1.087 139.7
C10–H24 1.097 1.082 -47.9
C11–H25 1.099 1.080 -64.2
C17–H26 1.097 1.081 -52.1
C18–H27 1.089 1.080 -24.3

# CO[C@H]1CC(=O)OC1=O

Energy above the relaxed shape: 96.0 kJ/mol

atom Fx Fy Fz x y z
C1 -8.5 -16.1 31.8 1.875 1.077 -0.916
O2 97.1 -88.4 -226.7 0.714 0.274 -1.100
C3 26.3 671.0 346.9 -0.103 0.043 -0.079
C4 -84.9 -174.8 -94.9 -1.480 -0.333 -0.340
C5 -4.1 -12.3 5.5 -1.852 -1.165 0.861
O6 -0.3 5.9 -1.7 -2.907 -1.611 1.173
O7 -18.6 20.7 38.4 -0.718 -1.392 1.626
C8 19.8 -169.2 -51.4 0.364 -0.703 1.114
O9 13.8 30.9 27.6 1.466 -0.867 1.524
H10 -6.8 -3.7 -1.0 2.400 1.074 -1.864
H11 -13.1 -0.8 6.2 1.590 2.100 -0.661
H12 -2.8 1.5 -1.9 2.516 0.671 -0.135
H13 15.2 -255.8 -64.7 -0.219 1.237 0.464
H14 31.9 23.0 2.0 -2.253 0.396 -0.558
H15 -65.0 -31.8 -16.0 -1.374 -1.000 -1.197

Bond to hydrogen, length, relaxed length, force on H away from its neighbour:
C1–H10 1.084 1.084 -2.4
C1–H11 1.092 1.092 4.1
C1–H12 1.089 1.089 -3.6
C3–H13 1.317 1.097 -260.0
C4–H14 1.085 1.085 -7.7
C4–H15 1.091 1.091 25.7

# N#C/C=C(\O)CC(F)F

Energy above the relaxed shape: 530.0 kJ/mol

atom Fx Fy Fz x y z
N1 -3867.3 -319.9 -1560.5 -2.498 -1.835 -1.987
C2 3855.8 416.4 1588.3 -1.606 -1.782 -1.628
C3 143.9 -125.8 -7.0 -0.377 -1.279 -1.075
C4 -332.3 217.2 316.7 -0.256 -0.473 -0.031
O5 44.2 -246.6 -338.2 -1.494 0.081 0.705
C6 -87.8 -152.1 -95.2 0.946 0.109 0.701
C7 694.4 -555.6 -495.2 0.920 1.631 0.784
F8 -38.9 114.7 308.3 1.142 1.862 -0.698
F9 -80.1 133.1 -77.1 2.063 1.849 1.515
H10 -32.6 14.2 -25.2 0.569 -1.686 -1.429
H11 234.2 118.7 150.5 -2.316 -0.313 0.187
H12 -36.2 128.2 6.6 1.840 -0.346 0.209
H13 -66.9 -39.3 68.0 1.057 -0.262 1.700
H14 -430.5 297.1 160.0 0.148 2.098 1.130

Bond to hydrogen, length, relaxed length, force on H away from its neighbour:
C3–H10 1.089 1.077 -25.4
O5–H11 1.048 0.966 -302.6
C6–H12 1.117 1.087 -84.1
C6–H13 1.071 1.090 70.1
C7–H14 0.966 1.087 544.8

# C#C[C@H](C=C)OC(=O)CCC(C)=O

Energy above the relaxed shape: 632.5 kJ/mol

atom Fx Fy Fz x y z
C1 293.4 -330.3 -309.0 0.008 2.153 2.661
C2 -902.9 878.9 746.6 0.773 1.324 1.983
C3 759.6 -299.7 -392.8 1.621 0.682 1.234
C4 -373.6 107.5 154.7 3.137 1.350 1.126
C5 -119.7 -150.4 92.3 3.514 2.518 1.660
O6 -184.2 -81.5 -80.0 1.311 0.570 -0.175
C7 706.5 -33.8 2373.1 0.264 -0.394 -0.451
O8 -46.3 198.8 -625.8 0.016 -1.073 0.686
C9 -842.8 -59.2 -1955.1 -0.069 -0.431 -1.600
C10 657.1 -129.0 -206.7 -1.333 -1.487 -1.933
C11 -734.5 126.5 585.7 -2.425 -1.030 -1.292
C12 303.1 115.7 -51.5 -3.571 -2.140 -0.834
O13 54.8 -105.4 -95.2 -2.616 0.130 -0.920
H14 143.9 -150.9 -78.0 -0.732 2.869 3.136
H15 -2.7 15.7 -34.0 1.814 -0.318 1.654
H16 139.7 -118.5 -119.9 3.739 0.767 0.534
H17 -21.9 -4.5 -52.3 2.926 3.059 2.400
H18 156.0 76.6 -38.8 4.540 2.688 1.684
H19 86.7 -141.6 127.8 -0.420 0.574 -2.085
H20 105.4 17.5 13.1 0.615 -0.821 -2.334
H21 -171.9 71.6 -32.5 -0.797 -2.440 -1.609
H22 123.6 14.2 58.8 -1.701 -1.569 -2.999
H23 -48.9 51.1 41.2 -4.515 -1.679 -0.677
H24 -58.7 39.4 -94.1 -3.138 -2.659 0.064
H25 -21.9 -108.3 -27.6 -3.629 -2.760 -1.700

Bond to hydrogen, length, relaxed length, force on H away from its neighbour:
C1–H14 1.134 1.062 -221.9
C3–H15 1.102 1.091 -27.7
C4–H16 1.026 1.083 218.5
C5–H17 1.089 1.082 -25.9
C5–H18 1.040 1.079 165.5
C9–H19 1.170 1.088 -200.7
C9–H20 1.076 1.091 51.7
C10–H21 1.140 1.089 -149.9
C10–H22 1.131 1.094 -96.7
C12–H23 1.062 1.085 71.7
C12–H24 1.124 1.091 -116.0
C12–H25 1.067 1.090 86.6

# C#CC[C@@H]1C=C[C@H](c2cccs2)C=C1

Energy above the relaxed shape: 984.4 kJ/mol

atom Fx Fy Fz x y z
C1 896.5 -305.3 -177.7 4.578 1.093 -0.213
C2 -190.2 84.5 90.5 3.486 1.371 0.009
C3 -110.7 -406.7 144.3 2.222 1.676 0.410
C4 268.6 199.9 630.7 1.531 0.462 1.099
C5 1961.3 1138.4 467.9 1.458 -0.865 0.483
C6 -2209.6 -1172.6 -615.4 0.461 -1.275 0.240
C7 -13.6 -2076.4 -1467.3 -0.956 -0.738 0.729
C8 -133.9 2.4 55.0 -1.851 -0.600 -0.548
C9 182.3 -28.7 -142.5 -3.099 -1.233 -0.740
C10 450.6 267.6 376.4 -3.575 -1.022 -2.134
C11 248.5 232.8 -86.7 -2.948 -0.005 -2.742
S12 -286.2 -309.9 53.0 -1.421 0.666 -1.838
C13 273.7 2070.9 1525.7 -0.941 0.143 1.479
C14 -453.9 -87.9 -5.0 0.285 0.911 1.750
H15 -263.9 128.2 30.3 5.641 0.658 -0.382
H16 -309.9 130.9 -413.9 1.716 1.725 -0.426
H17 -42.1 302.8 206.0 2.168 2.484 0.992
H18 -142.0 -17.4 -268.8 2.272 0.380 2.189
H19 175.2 -129.8 -65.3 2.384 -1.111 0.106
H20 -76.5 137.6 92.2 0.453 -2.249 -0.380
H21 64.0 231.4 -170.7 -1.408 -1.837 1.348
H22 82.9 103.3 -66.8 -3.564 -2.008 -0.066
H23 -514.1 -204.0 -190.8 -4.454 -1.257 -2.442
H24 -1.5 -112.8 109.2 -3.142 0.584 -3.683
H25 115.5 -21.2 9.2 -1.923 0.550 1.849
H26 28.5 -157.8 -119.2 0.223 1.837 2.429

Bond to hydrogen, length, relaxed length, force on H away from its neighbour:
C1–H15 1.161 1.061 -294.1
C3–H16 0.978 1.092 520.5
C3–H17 0.997 1.091 367.8
C4–H18 1.321 1.095 -300.5
C5–H19 1.030 1.084 212.5
C6–H20 1.155 1.084 -165.1
C7–H21 1.340 1.096 -290.3
C9–H22 1.127 1.081 -145.1
C10–H23 0.961 1.078 581.5
C11–H24 1.127 1.077 -149.9
C13–H25 1.126 1.083 -105.4
C14–H26 1.150 1.084 -199.0

# CC(=O)C[C@@H]1CC[C@@H](CCl)CC1

Energy above the relaxed shape: 373.3 kJ/mol

atom Fx Fy Fz x y z
C1 72.2 111.5 206.4 -2.452 2.127 2.924
C2 -326.1 756.9 -607.4 -1.712 0.938 2.369
O3 303.4 -812.6 586.5 -1.401 0.051 2.961
C4 -232.5 608.5 -195.0 -1.505 1.011 0.885
C5 142.1 -531.9 470.8 -0.643 0.127 0.201
C6 -126.9 -81.9 -110.8 0.863 0.328 0.641
C7 56.8 -400.1 -60.9 1.755 -0.780 0.131
C8 -334.6 195.7 239.5 1.636 -0.951 -1.443
C9 408.8 -334.3 79.4 2.491 -1.850 -2.044
Cl10 8.8 43.5 -203.2 2.564 -1.932 -3.745
C11 -122.9 455.9 98.5 0.212 -1.155 -1.933
C12 -51.3 -296.6 -584.4 -0.759 0.051 -1.184
H13 34.1 33.8 -72.4 -2.608 1.907 4.011
H14 59.0 8.6 -59.3 -3.472 2.313 2.566
H15 -150.3 -112.8 3.0 -1.731 3.028 2.836
H16 102.6 -103.8 84.0 -2.536 1.170 0.379
H17 -24.4 -130.3 139.3 -1.176 2.094 0.509
H18 143.9 142.5 -118.1 -1.050 -0.907 0.698
H19 -6.6 35.4 105.8 0.936 0.325 1.697
H20 36.8 2.3 11.8 1.129 1.301 0.222
H21 71.1 292.5 11.8 1.393 -1.927 0.449
H22 -192.1 -1.8 -82.9 2.866 -0.695 0.492
H23 83.9 307.1 -133.4 1.872 -0.014 -1.747
H24 -55.3 -136.5 53.7 2.238 -2.837 -1.779
H25 -7.2 40.3 -33.9 3.516 -1.791 -1.648
H26 -98.8 -293.5 126.0 -0.221 -2.048 -1.736
H27 45.5 53.0 25.1 0.073 -1.078 -3.019
H28 56.2 145.3 -66.9 -0.439 0.940 -1.642
H29 104.0 3.2 86.9 -1.806 -0.100 -1.609

Bond to hydrogen, length, relaxed length, force on H away from its neighbour:
C1–H13 1.120 1.084 -81.7
C1–H14 1.097 1.089 -34.1
C1–H15 1.157 1.091 -181.7
C4–H16 1.159 1.095 -142.1
C4–H17 1.193 1.095 -169.0
C5–H18 1.217 1.094 -217.4
C6–H19 1.059 1.089 105.0
C6–H20 1.092 1.095 6.5
C7–H21 1.244 1.094 -287.3
C7–H22 1.171 1.093 -207.9
C8–H23 1.013 1.095 343.7
C9–H24 1.053 1.089 154.8
C9–H25 1.100 1.087 -16.7
C11–H26 1.012 1.097 325.9
C11–H27 1.098 1.090 -26.9
C12–H28 1.050 1.096 169.3
C12–H29 1.140 1.093 -128.3